Proton affinities, computed (isolated molecules, 298.15 K, from a machine-learned potential, ±0.02 eV)

C=C(C)CC(=NO)C(F)(F)F:

ion formed: atom | proton affinity (eV)
C=C(C)CC(=[NH+]O)C(F)(F)F: N | 8.600
C=C(C)CC(=N[OH2+])C(F)(F)F: O | 7.713

C=C(C)CC(=NO)C(N)=O:

C=C(C)CC(=NO)C(N)=[OH+]: O | 9.299
C=C(C)CC(=[NH+]O)C(N)=O: N | 9.133

C=C(C)CC=NO:

C=C(C)CC=[NH+]O: N | 8.960
C=C(C)CC=N[OH2+]: O | 7.865

C=CC(C)=NO:

C=CC(C)=[NH+]O: N | 9.091
C=CC(C)=N[OH2+]: O | 7.966

C=CC(Cc1ccc(C#N)cc1)=NO:

C=CC(Cc1ccc(C#N)cc1)=[NH+]O: N | 9.030
C=CC(Cc1ccc(C#[NH+])cc1)=NO: N | 8.557
C=CC(Cc1ccc(C#N)cc1)=N[OH2+]: O | 7.888

C=CCC(=NO)C(F)(F)F:

C=CCC(=[NH+]O)C(F)(F)F: N | 8.490
C=CCC(=N[OH2+])C(F)(F)F: O | 7.563